Bond dissociation enthalpy by substituent, computed (isolated molecules, 298.15 K, ±0.4 kcal/mol)

{"substituent": "amino", "molecule": "Nc1ccc(S)[nH]1", "product": "Nc1c[c]c(S)[nH]1 + [H]", "bond_dissociation_enthalpy_kcal_per_mol": 119.5}
{"substituent": "aminomethyl", "molecule": "NCc1ccc(S)[nH]1", "product": "NCc1c[c]c(S)[nH]1 + [H]", "bond_dissociation_enthalpy_kcal_per_mol": 119.7}
{"substituent": "carboxy", "molecule": "O=C(O)c1ccc(S)[nH]1", "product": "O=C(O)c1c[c]c(S)[nH]1 + [H]", "bond_dissociation_enthalpy_kcal_per_mol": 120.2}
{"substituent": "isopropyl", "molecule": "CC(C)c1ccc(S)[nH]1", "product": "CC(C)c1c[c]c(S)[nH]1 + [H]", "bond_dissociation_enthalpy_kcal_per_mol": 119.7}
{"substituent": "methylsulfonyl", "molecule": "CS(=O)(=O)c1ccc(S)[nH]1", "product": "CS(=O)(=O)c1c[c]c(S)[nH]1 + [H]", "bond_dissociation_enthalpy_kcal_per_mol": 120.3}
{"substituent": "methyl", "molecule": "Cc1ccc(S)[nH]1", "product": "Cc1c[c]c(S)[nH]1 + [H]", "bond_dissociation_enthalpy_kcal_per_mol": 119.8}
{"substituent": "nitro", "molecule": "O=[N+]([O-])c1ccc(S)[nH]1", "product": "O=[N+]([O-])c1c[c]c(S)[nH]1 + [H]", "bond_dissociation_enthalpy_kcal_per_mol": 120.6}
{"substituent": "trifluoromethyl", "molecule": "FC(F)(F)c1ccc(S)[nH]1", "product": "FC(F)(F)c1c[c]c(S)[nH]1 + [H]", "bond_dissociation_enthalpy_kcal_per_mol": 120.6}